**Computed geometry of C[Si](C)(C)C[P@@H]O, C4H13OPSi (gas phase, Å, at the energy minimum)**

Rotational constants (GHz): 2.571, 1.083, 1.018

20
C[Si](C)(C)C[P@@H]O
H -0.330 2.277 0.296
H -1.571 -0.313 -1.631
H -2.176 -1.452 1.265
C -0.869 1.511 0.852
H -0.762 1.718 1.918
C -1.104 -1.463 1.468
P 0.572 0.115 -2.640
H -0.735 -2.468 1.259
Si -0.209 -0.183 0.438
H -1.928 1.591 0.604
H -0.967 -1.272 2.533
H 2.163 0.491 0.221
H 2.034 -1.247 0.513
H 0.838 2.272 -2.679
H 1.818 -0.113 1.844
C 1.623 -0.273 0.782
O 0.886 1.611 -1.987
H -0.474 -1.671 -1.508
H 1.735 -0.547 -2.173
C -0.543 -0.585 -1.375